Bond lengths and angles (computed, gas phase, atoms numbered as in the SMILES, hydrogens last):

**O=C1CCCCN1[N+](=O)[O-]**

bond,length (Å)
O1=C2,1.201
C2-C3,1.511
C3-C4,1.524
C4-C5,1.519
C5-C6,1.516
C6-N7,1.472
N7-N8,1.423
N8=O9,1.218
N8-O10,1.206
N7-C2,1.422
C3-H11,1.087
C3-H12,1.093
C4-H13,1.089
C4-H14,1.092
C5-H15,1.089
C5-H16,1.092
C6-H17,1.091
C6-H18,1.086

angle,value (degrees)
O1-C2-C3,123.7
O1-C2-N7,123.1
C3-C2-N7,113.2
C2-C3-C4,113.5
C3-C4-C5,109.5
C4-C5-C6,110.3
C5-C6-N7,109.6
C6-N7-N8,113.5
C6-N7-C2,120.2
N8-N7-C2,114.9
N7-N8-O9,116.2
N7-N8-O10,116.4
O9-N8-O10,127.4

**O=C[C@H]1CCN(CO)C(=O)C1**

bond,length (Å)
O1=C2,1.206
C2-C3,1.506
C3-C4,1.515
C4-C5,1.515
C5-N6,1.462
N6-C7,1.452
C7-O8,1.403
N6-C9,1.362
C9=O10,1.225
C9-C11,1.513
C11-C3,1.528
C2-H12,1.106
C3-H13,1.098
C4-H14,1.091
C4-H15,1.089
C5-H16,1.090
C5-H17,1.095
C7-H18,1.087
C7-H19,1.089
O8-H20,0.963
C11-H21,1.088
C11-H22,1.094

angle,value (degrees)
O1-C2-C3,124.2
C2-C3-C4,113.1
C2-C3-C11,109.6
C4-C3-C11,109.3
C3-C4-C5,109.7
C4-C5-N6,112.2
C5-N6-C7,117.1
C5-N6-C9,123.8
C7-N6-C9,114.8
N6-C7-O8,112.8
N6-C9-O10,121.2
N6-C9-C11,117.8
O10-C9-C11,120.9
C9-C11-C3,113.0

**O=C[C@H]1CCN(Cl)C(=O)C1**

bond,length (Å)
O1=C2,1.206
C2-C3,1.507
C3-C4,1.514
C4-C5,1.515
C5-N6,1.463
N6-Cl7,1.700
N6-C8,1.381
C8=O9,1.209
C8-C10,1.518
C10-C3,1.528
C2-H11,1.106
C3-H12,1.097
C4-H13,1.089
C4-H14,1.091
C5-H15,1.088
C5-H16,1.094
C10-H17,1.093
C10-H18,1.088

angle,value (degrees)
O1-C2-C3,124.1
C2-C3-C4,112.9
C2-C3-C10,109.6
C4-C3-C10,109.4
C3-C4-C5,109.7
C4-C5-N6,110.8
C5-N6-Cl7,113.2
C5-N6-C8,125.3
Cl7-N6-C8,115.4
N6-C8-O9,123.1
N6-C8-C10,114.8
O9-C8-C10,121.9
C8-C10-C3,113.9